Calculated geometry (gas phase, Å, at the energy minimum)

37
C14H20ClNO
H 2.474 -0.887 1.167
H -1.810 1.734 -1.086
H 2.978 -0.487 -2.523
C -1.396 1.875 1.479
H -1.853 -1.411 3.446
C -1.277 0.650 3.533
C -1.730 -0.494 2.889
C -1.402 -0.345 -1.398
C -1.692 -2.507 -2.269
H 1.056 1.086 -2.357
C 1.590 -0.521 0.642
H -2.355 -1.332 1.021
H -1.257 2.800 0.934
H -0.906 -2.924 -1.643
H 0.913 -1.361 0.487
O -2.265 -1.357 -1.652
H 1.088 0.204 1.286
C -2.117 0.774 -0.677
C 2.909 1.299 -0.438
H 3.214 1.765 -1.376
C 2.702 -0.919 -1.560
H -3.184 0.657 -0.865
C -1.842 0.740 0.808
H 2.415 2.055 0.175
H -2.510 -3.212 -2.381
H 0.293 1.421 -0.798
H -1.266 -2.251 -3.236
H 3.810 0.979 0.088
Cl -0.915 0.588 5.225
C 1.988 0.109 -0.690
C -2.011 -0.442 1.530
H -0.760 2.721 3.358
C 0.739 0.632 -1.413
C -1.112 1.841 2.841
N -0.186 -0.439 -1.728
H 3.614 -1.264 -1.070
H 2.061 -1.778 -1.748

Structure: CO/C(Cc1ccc(Cl)cc1)=N/CC(C)(C)C

37
C14H20ClNO
H 3.277 0.214 0.370
Cl 3.229 1.558 -5.231
C 0.970 0.971 -1.995
H -2.582 -2.995 2.609
H -0.461 -1.947 0.727
H -2.333 -1.936 -0.975
C -1.011 -1.197 1.306
H -3.043 0.603 1.695
H 4.196 2.884 -2.916
H -2.643 -0.220 -0.676
H 0.065 0.436 -1.739
C 1.087 1.759 0.400
H 3.436 -1.079 1.574
C 1.636 1.700 -1.009
C 2.616 1.617 -3.613
C -2.842 -2.838 1.561
C 0.618 0.417 0.888
H -3.051 -0.549 3.036
C -2.513 -1.415 1.123
C 1.454 0.925 -3.296
C -3.290 -0.419 1.978
N -0.618 0.144 0.896
H -3.908 -3.039 1.446
H 3.084 0.573 2.108
H 0.213 2.406 0.429
C -2.881 -1.231 -0.346
H -2.295 -3.569 0.963
H 1.838 2.184 1.066
H -4.364 -0.565 1.854
C 3.295 2.352 -2.652
H -3.948 -1.402 -0.499
O 1.535 -0.521 1.251
C 2.911 -0.164 1.323
C 2.798 2.386 -1.354
H 3.328 2.955 -0.601
H 0.940 0.359 -4.058
H -0.743 -1.357 2.356

Structure: CO/C(Cc1ccc(Cl)cc1)=N\CC(C)(C)C

31
C12H14ClNO3
C -2.800 2.227 -0.345
H 1.166 2.962 1.816
O 0.243 0.210 3.163
H 1.196 0.110 0.720
C -0.170 -1.517 -0.827
C -0.213 -1.012 -2.126
H -0.841 -0.160 -2.350
H 0.706 -3.011 0.439
H -1.992 -1.385 0.289
C 0.699 1.323 3.083
C 1.008 1.179 0.604
N -0.365 1.502 0.265
H 2.468 1.808 2.065
H 1.645 1.539 -0.205
C -1.209 0.566 0.137
O 0.662 2.191 4.112
C 0.655 -2.610 -0.565
H 0.514 -1.187 -4.146
C -1.007 -0.920 0.279
Cl 2.313 -3.381 -4.111
H 2.059 -4.038 -1.361
C 1.419 -3.193 -1.569
H -0.539 -1.113 1.244
C 0.546 -1.582 -3.142
H 0.235 1.727 4.843
H -3.853 2.257 -0.607
C 1.395 1.900 1.883
C 1.357 -2.670 -2.853
H -2.191 2.666 -1.132
O -2.491 0.844 -0.185
H -2.616 2.768 0.580

Structure: CO/C(Cc1ccc(Cl)cc1)=N/CCC(=O)O

31
C12H14ClNO3
H 3.903 -3.118 0.535
C 0.937 -1.452 0.365
C -0.536 -1.700 0.113
O -0.956 -0.343 -1.911
H -0.660 -2.629 -0.444
C -2.398 1.451 -0.617
H 0.783 -1.456 -2.205
C -2.768 2.493 0.419
H 1.502 -3.502 0.068
H -3.217 3.371 -0.050
H -1.060 -1.808 1.061
H 0.714 0.662 0.714
H -1.655 1.855 -1.306
H -0.734 -2.254 -2.702
C 3.636 -1.021 0.883
O -0.414 2.849 0.834
H -3.281 1.188 -1.202
C 3.198 -2.301 0.575
C 1.402 -0.174 0.676
N -1.895 0.273 0.075
C -1.562 2.967 1.181
C -1.191 -0.545 -0.588
O -1.906 3.589 2.326
H -0.096 -0.892 -3.640
H -1.080 3.880 2.733
H 3.110 1.036 1.171
C -0.202 -1.305 -2.642
H -3.491 2.098 1.130
C 1.848 -2.506 0.314
Cl 5.318 -0.753 1.202
C 2.750 0.046 0.934

Structure: CO/C(Cc1ccc(Cl)cc1)=N\CCC(=O)O

28
C11H13Cl2NO
H 3.078 -0.945 1.490
H -0.805 -2.481 0.437
Cl 0.592 2.434 -2.831
C 1.203 1.458 -1.467
C -1.254 -0.388 0.252
H -3.323 2.035 -0.946
C 0.980 -1.453 -0.033
H 0.528 1.620 -0.630
C -2.060 0.316 -0.638
C -0.513 -1.632 -0.178
C -2.541 1.949 1.046
H 3.413 -2.357 0.481
H 0.253 -0.319 -2.182
C 2.825 -1.989 1.319
H 1.922 -0.124 -2.707
Cl -3.333 3.406 1.540
C -2.706 1.486 -0.250
H -0.758 -1.869 -1.212
H -2.180 -0.040 -1.653
C 1.249 -0.008 -1.859
H 2.193 1.825 -1.218
O 1.430 -2.126 1.046
N 1.776 -0.767 -0.743
H 3.003 -2.583 2.208
H -0.482 -0.440 2.254
C -1.108 0.096 1.553
H -1.634 1.636 2.963
C -1.747 1.261 1.957

Structure: CO/C(Cc1ccc(Cl)cc1)=N/CCCl